## Tautomers (computed, isolated molecules, 298.15 K, from a machine-learned potential, ±0.4 kcal/mol)

| tautomer A | tautomer B | ΔH (A to B) (kcal/mol) | ΔG (A to B) (kcal/mol) |
| --- | --- | --- | --- |
| C#CC=CC(C=O)SC | C#CC=CC(=CO)SC | -1.3 | -1.1 |
| CC(=O)c1cc(F)no1 | C=C(O)c1cc(F)no1 | 9.9 | 10.5 |